# Conformers (computed, isolated molecules, atoms numbered as in the SMILES, hydrogens last, ±0.1 kcal/mol)

## C=C[C@H]1[C@H](/C=N\O)CCN(C(=O)O)C[C@@]1(NC(F)F)C(C)(C)C

{"conformer": "1", "shape": "C1-C2-C3-C4 95°; C3-C4-C5-N6 84°; C5-N6-O7-H30 177°; C9-N10-C11-O12 175°; N10-C11-O13-H35 180°; hydrogen bond N16-H···O12 2.19 Å", "relative_energy_kcal_per_mol": 0.00}
{"conformer": "2", "shape": "C1-C2-C3-C4 111°; C3-C4-C5-N6 154°; C5-N6-O7-H30 -178°; C9-N10-C11-O12 -2°; N10-C11-O13-H35 179°", "relative_energy_kcal_per_mol": 1.19}
{"conformer": "3", "shape": "C1-C2-C3-C4 99°; C3-C4-C5-N6 143°; C5-N6-O7-H30 -178°; C9-N10-C11-O12 -166°; N10-C11-O13-H35 -180°; hydrogen bond N16-H···O12 2.17 Å", "relative_energy_kcal_per_mol": 1.97}
{"conformer": "4", "shape": "C1-C2-C3-C4 95°; C3-C4-C5-N6 145°; C5-N6-O7-H30 -178°; C9-N10-C11-O12 173°; N10-C11-O13-H35 -180°", "relative_energy_kcal_per_mol": 4.87}

## Fc1ccc2cnc(CC3(Cl)CCCCC3)cc2c1

{"conformer": "1", "shape": "N7-C8-C9-C10 -88°; C8-C9-C10-Cl11 -68°; C9 on C10 equatorial; Cl11 on C10 axial", "relative_energy_kcal_per_mol": 0.00}
{"conformer": "2", "shape": "N7-C8-C9-C10 -83°; C8-C9-C10-Cl11 -176°; C9 on C10 equatorial; Cl11 on C10 axial", "relative_energy_kcal_per_mol": 0.66}
{"conformer": "3", "shape": "N7-C8-C9-C10 -97°; C8-C9-C10-Cl11 58°; C9 on C10 equatorial; Cl11 on C10 axial", "relative_energy_kcal_per_mol": 2.18}

## CCC[C@H](CN)N(C)C

{"conformer": "1", "shape": "C1-C2-C3-C4 -179°; C2-C3-C4-C5 -75°; C3-C4-C5-N6 175°; C4-C5-N6-H20 -71°; C3-C4-N7-C8 50°", "relative_energy_kcal_per_mol": 0.00}
{"conformer": "2", "shape": "C1-C2-C3-C4 176°; C2-C3-C4-C5 -174°; C3-C4-C5-N6 70°; C4-C5-N6-H20 69°; C3-C4-N7-C8 -161°", "relative_energy_kcal_per_mol": 1.49}